# Bond lengths and angles (calculated, gas phase, atoms numbered as in the SMILES, hydrogens last)

## CC(C)(C)[C@H]1NC[C@H]2CCCS[C@H]21

{"bond": "C1-C2", "length_angstrom": 1.527}
{"bond": "C2-C3", "length_angstrom": 1.532}
{"bond": "C2-C4", "length_angstrom": 1.528}
{"bond": "C2-C5", "length_angstrom": 1.540}
{"bond": "C5-N6", "length_angstrom": 1.473}
{"bond": "N6-C7", "length_angstrom": 1.475}
{"bond": "C7-C8", "length_angstrom": 1.529}
{"bond": "C8-C9", "length_angstrom": 1.524}
{"bond": "C9-C10", "length_angstrom": 1.524}
{"bond": "C10-C11", "length_angstrom": 1.519}
{"bond": "C11-S12", "length_angstrom": 1.806}
{"bond": "S12-C13", "length_angstrom": 1.818}
{"bond": "C13-C5", "length_angstrom": 1.535}
{"bond": "C13-C8", "length_angstrom": 1.535}

{"angle": "C1-C2-C3", "value_degrees": 109.0}
{"angle": "C1-C2-C4", "value_degrees": 110.1}
{"angle": "C1-C2-C5", "value_degrees": 108.7}
{"angle": "C3-C2-C4", "value_degrees": 108.0}
{"angle": "C3-C2-C5", "value_degrees": 106.9}
{"angle": "C4-C2-C5", "value_degrees": 114.2}
{"angle": "C2-C5-N6", "value_degrees": 113.3}
{"angle": "C2-C5-C13", "value_degrees": 121.2}
{"angle": "N6-C5-C13", "value_degrees": 103.5}
{"angle": "C5-N6-C7", "value_degrees": 108.6}
{"angle": "N6-C7-C8", "value_degrees": 105.2}
{"angle": "C7-C8-C9", "value_degrees": 116.6}
{"angle": "C7-C8-C13", "value_degrees": 101.9}
{"angle": "C9-C8-C13", "value_degrees": 117.3}

## CC(C)(C)[C@H]1NC[C@H]2CCCS[C@@H]21

{"bond": "C1-C2", "length_angstrom": 1.528}
{"bond": "C2-C3", "length_angstrom": 1.526}
{"bond": "C2-C4", "length_angstrom": 1.527}
{"bond": "C2-C5", "length_angstrom": 1.541}
{"bond": "C5-N6", "length_angstrom": 1.488}
{"bond": "N6-C7", "length_angstrom": 1.470}
{"bond": "C7-C8", "length_angstrom": 1.520}
{"bond": "C8-C9", "length_angstrom": 1.516}
{"bond": "C9-C10", "length_angstrom": 1.530}
{"bond": "C10-C11", "length_angstrom": 1.524}
{"bond": "C11-S12", "length_angstrom": 1.814}
{"bond": "S12-C13", "length_angstrom": 1.804}
{"bond": "C13-C5", "length_angstrom": 1.540}
{"bond": "C13-C8", "length_angstrom": 1.525}

{"angle": "C1-C2-C3", "value_degrees": 109.0}
{"angle": "C1-C2-C4", "value_degrees": 108.7}
{"angle": "C1-C2-C5", "value_degrees": 107.6}
{"angle": "C3-C2-C4", "value_degrees": 110.0}
{"angle": "C3-C2-C5", "value_degrees": 110.2}
{"angle": "C4-C2-C5", "value_degrees": 111.2}
{"angle": "C2-C5-N6", "value_degrees": 111.0}
{"angle": "C2-C5-C13", "value_degrees": 116.3}
{"angle": "N6-C5-C13", "value_degrees": 104.5}
{"angle": "C5-N6-C7", "value_degrees": 108.3}
{"angle": "N6-C7-C8", "value_degrees": 104.8}
{"angle": "C7-C8-C9", "value_degrees": 118.7}
{"angle": "C7-C8-C13", "value_degrees": 100.1}
{"angle": "C9-C8-C13", "value_degrees": 112.5}

## CC(C)(C)[C@H]1NC[C@@H]2CCCS[C@H]21

{"bond": "C1-C2", "length_angstrom": 1.528}
{"bond": "C2-C3", "length_angstrom": 1.531}
{"bond": "C2-C4", "length_angstrom": 1.526}
{"bond": "C2-C5", "length_angstrom": 1.547}
{"bond": "C5-N6", "length_angstrom": 1.481}
{"bond": "N6-C7", "length_angstrom": 1.462}
{"bond": "C7-C8", "length_angstrom": 1.517}
{"bond": "C8-C9", "length_angstrom": 1.517}
{"bond": "C9-C10", "length_angstrom": 1.527}
{"bond": "C10-C11", "length_angstrom": 1.522}
{"bond": "C11-S12", "length_angstrom": 1.810}
{"bond": "S12-C13", "length_angstrom": 1.809}
{"bond": "C13-C5", "length_angstrom": 1.551}
{"bond": "C13-C8", "length_angstrom": 1.527}

{"angle": "C1-C2-C3", "value_degrees": 107.4}
{"angle": "C1-C2-C4", "value_degrees": 110.7}
{"angle": "C1-C2-C5", "value_degrees": 110.6}
{"angle": "C3-C2-C4", "value_degrees": 108.5}
{"angle": "C3-C2-C5", "value_degrees": 107.1}
{"angle": "C4-C2-C5", "value_degrees": 112.2}
{"angle": "C2-C5-N6", "value_degrees": 110.2}
{"angle": "C2-C5-C13", "value_degrees": 120.7}
{"angle": "N6-C5-C13", "value_degrees": 102.1}
{"angle": "C5-N6-C7", "value_degrees": 110.8}
{"angle": "N6-C7-C8", "value_degrees": 102.6}
{"angle": "C7-C8-C9", "value_degrees": 115.8}
{"angle": "C7-C8-C13", "value_degrees": 100.2}
{"angle": "C9-C8-C13", "value_degrees": 112.8}

## CC(C)(C)[C@H]1NC[C@@H]2CCCS[C@@H]21

{"bond": "C1-C2", "length_angstrom": 1.526}
{"bond": "C2-C3", "length_angstrom": 1.528}
{"bond": "C2-C4", "length_angstrom": 1.527}
{"bond": "C2-C5", "length_angstrom": 1.539}
{"bond": "C5-N6", "length_angstrom": 1.470}
{"bond": "N6-C7", "length_angstrom": 1.459}
{"bond": "C7-C8", "length_angstrom": 1.519}
{"bond": "C8-C9", "length_angstrom": 1.526}
{"bond": "C9-C10", "length_angstrom": 1.525}
{"bond": "C10-C11", "length_angstrom": 1.532}
{"bond": "C11-S12", "length_angstrom": 1.821}
{"bond": "S12-C13", "length_angstrom": 1.809}
{"bond": "C13-C5", "length_angstrom": 1.547}
{"bond": "C13-C8", "length_angstrom": 1.542}

{"angle": "C1-C2-C3", "value_degrees": 108.9}
{"angle": "C1-C2-C4", "value_degrees": 110.2}
{"angle": "C1-C2-C5", "value_degrees": 111.5}
{"angle": "C3-C2-C4", "value_degrees": 109.0}
{"angle": "C3-C2-C5", "value_degrees": 108.3}
{"angle": "C4-C2-C5", "value_degrees": 109.0}
{"angle": "C2-C5-N6", "value_degrees": 112.2}
{"angle": "C2-C5-C13", "value_degrees": 115.1}
{"angle": "N6-C5-C13", "value_degrees": 103.9}
{"angle": "C5-N6-C7", "value_degrees": 106.9}
{"angle": "N6-C7-C8", "value_degrees": 102.0}
{"angle": "C7-C8-C9", "value_degrees": 115.5}
{"angle": "C7-C8-C13", "value_degrees": 102.3}
{"angle": "C9-C8-C13", "value_degrees": 114.4}

## CC(C)(C)[C@H]1NCC[C@H]1/C=C\c1nc[nH]c1S(N)(=O)=O

{"bond": "C1-C2", "length_angstrom": 1.531}
{"bond": "C2-C3", "length_angstrom": 1.528}
{"bond": "C2-C4", "length_angstrom": 1.528}
{"bond": "C2-C5", "length_angstrom": 1.539}
{"bond": "C5-N6", "length_angstrom": 1.467}
{"bond": "N6-C7", "length_angstrom": 1.477}
{"bond": "C7-C8", "length_angstrom": 1.534}
{"bond": "C8-C9", "length_angstrom": 1.540}
{"bond": "C9-C10", "length_angstrom": 1.495}
{"bond": "C10=C11", "length_angstrom": 1.342}
{"bond": "C11-C12", "length_angstrom": 1.456}
{"bond": "C12:N13", "length_angstrom": 1.379}
{"bond": "N13:C14", "length_angstrom": 1.315}
{"bond": "C14:N15", "length_angstrom": 1.351}
{"bond": "N15:C16", "length_angstrom": 1.373}
{"bond": "C16-S17", "length_angstrom": 1.737}
{"bond": "S17-N18", "length_angstrom": 1.632}
{"bond": "S17=O19", "length_angstrom": 1.428}
{"bond": "S17=O20", "length_angstrom": 1.421}
{"bond": "C9-C5", "length_angstrom": 1.539}
{"bond": "C16:C12", "length_angstrom": 1.382}

{"angle": "C1-C2-C3", "value_degrees": 108.1}
{"angle": "C1-C2-C4", "value_degrees": 108.9}
{"angle": "C1-C2-C5", "value_degrees": 107.5}
{"angle": "C3-C2-C4", "value_degrees": 109.8}
{"angle": "C3-C2-C5", "value_degrees": 113.9}
{"angle": "C4-C2-C5", "value_degrees": 108.5}
{"angle": "C2-C5-N6", "value_degrees": 113.3}
{"angle": "C2-C5-C9", "value_degrees": 119.7}
{"angle": "N6-C5-C9", "value_degrees": 102.8}
{"angle": "C5-N6-C7", "value_degrees": 108.4}
{"angle": "N6-C7-C8", "value_degrees": 105.2}
{"angle": "C7-C8-C9", "value_degrees": 103.7}
{"angle": "C8-C9-C10", "value_degrees": 109.5}
{"angle": "C8-C9-C5", "value_degrees": 99.6}

## CC(C)(C)[C@H]1NCC[C@@H]1/C=C/c1nc[nH]c1S(N)(=O)=O

{"bond": "C1-C2", "length_angstrom": 1.529}
{"bond": "C2-C3", "length_angstrom": 1.529}
{"bond": "C2-C4", "length_angstrom": 1.529}
{"bond": "C2-C5", "length_angstrom": 1.537}
{"bond": "C5-N6", "length_angstrom": 1.468}
{"bond": "N6-C7", "length_angstrom": 1.462}
{"bond": "C7-C8", "length_angstrom": 1.530}
{"bond": "C8-C9", "length_angstrom": 1.547}
{"bond": "C9-C10", "length_angstrom": 1.492}
{"bond": "C10=C11", "length_angstrom": 1.337}
{"bond": "C11-C12", "length_angstrom": 1.453}
{"bond": "C12:N13", "length_angstrom": 1.377}
{"bond": "N13:C14", "length_angstrom": 1.314}
{"bond": "C14:N15", "length_angstrom": 1.353}
{"bond": "N15:C16", "length_angstrom": 1.375}
{"bond": "C16-S17", "length_angstrom": 1.734}
{"bond": "S17-N18", "length_angstrom": 1.634}
{"bond": "S17=O19", "length_angstrom": 1.427}
{"bond": "S17=O20", "length_angstrom": 1.422}
{"bond": "C9-C5", "length_angstrom": 1.568}
{"bond": "C16:C12", "length_angstrom": 1.379}

{"angle": "C1-C2-C3", "value_degrees": 108.8}
{"angle": "C1-C2-C4", "value_degrees": 109.1}
{"angle": "C1-C2-C5", "value_degrees": 112.2}
{"angle": "C3-C2-C4", "value_degrees": 108.6}
{"angle": "C3-C2-C5", "value_degrees": 109.3}
{"angle": "C4-C2-C5", "value_degrees": 108.8}
{"angle": "C2-C5-N6", "value_degrees": 112.9}
{"angle": "C2-C5-C9", "value_degrees": 116.3}
{"angle": "N6-C5-C9", "value_degrees": 107.2}
{"angle": "C5-N6-C7", "value_degrees": 104.2}
{"angle": "N6-C7-C8", "value_degrees": 105.4}
{"angle": "C7-C8-C9", "value_degrees": 103.7}
{"angle": "C8-C9-C10", "value_degrees": 112.0}
{"angle": "C8-C9-C5", "value_degrees": 103.6}